# House of single atoms of C, Cl and Mg, C5Cl4Mg6, calculated

Start (Å):
Mg -2.04 -0.03 0.01
C -0.19 -0.11 -0.01
Mg 1.59 -0.06 -0.02
Cl 3.38 0.02 0.01
C 3.83 1.37 -0.01
Mg 3.87 3.13 0.09
C 3.79 4.90 -0.13
Cl 2.71 6.15 0.08
Cl 1.43 7.44 -0.12
Cl 0.28 8.81 -0.04
C -1.16 7.81 -0.04
Mg -2.34 6.57 0.10
C -3.57 5.36 -0.09
Mg -3.78 3.62 -0.02
Mg -3.90 1.85 0.04

Relaxed: C5Cl4Mg6
Energy released: 23.5 eV, ±2%


# House of single atoms of Ca and F, Ca8F8

Start (Å):
F -5.29 0.08 0.03
Ca -2.88 0.08 -0.01
F -0.35 0.02 -0.04
Ca 2.08 -0.12 -0.05
F 4.72 0.13 0.00
Ca 5.35 1.77 0.04
F 5.25 4.33 -0.12
Ca 5.32 6.84 -0.10
F 3.74 8.51 0.00
Ca 2.07 10.40 -0.02
F 0.20 12.23 0.02
Ca -1.54 10.91 0.18
F -3.39 9.04 0.03
Ca -5.11 7.30 0.07
F -5.32 5.01 -0.01
Ca -5.45 2.60 -0.03

Relaxed: Ca8F8
Energy released: 8.6 eV, ±2%

Heated to 2200 K, 1.5 ps at each temperature: Ca7F8 and Ca


# Ladder of single atoms of N, N16

Start (Å):
N 0.05 1.38 0.13
N -0.04 2.63 -0.02
N 0.09 3.89 0.03
N 0.04 5.29 -0.08
N 0.09 6.46 -0.04
N -0.13 7.96 0.06
N 2.71 0.06 0.02
N 2.84 1.27 0.01
N 2.77 2.65 -0.07
N 2.79 3.92 -0.08
N 2.74 5.29 -0.05
N 2.84 6.64 0.05
N 2.71 7.90 -0.04
N 1.25 1.46 -0.04
N 1.41 4.11 0.04
N 1.36 6.74 -0.06

Relaxed: N7, N3 and 3 N2
Energy released: 1092 kcal/mol, ±2%

Heated to 2200 K, 1.5 ps at each temperature: 2 N3 and 5 N2


# Snake of single atoms of H and Li, H6Li6

Start (Å):
H (-0.01, 0.06, 0.05); Li (0.84, 1.30, -0.03); H (2.00, 2.14, 0.02); Li (3.08, 1.03, 0.00); H (3.88, -0.18, -0.00); Li (4.75, -1.37, -0.01); H (5.91, -2.00, -0.02); Li (7.09, -0.90, -0.06); H (7.87, 0.51, -0.03); Li (8.72, 1.63, -0.07); H (9.98, 1.68, -0.05); Li (11.00, 0.59, -0.12)

Relaxed: H6Li6
Energy released: 457 kJ/mol, ±2%

Relaxed positions (Å):
H (2.54, -0.09, -0.00); Li (1.59, 1.34, -0.01); H (2.70, 2.60, -0.02); Li (4.03, 1.44, -0.01); H (5.67, 0.85, -0.02); Li (3.47, -1.52, 0.01); H (5.00, -2.17, 0.00); Li (6.25, -0.96, -0.01); H (7.97, -0.54, -0.04); Li (7.37, 1.36, -0.04); H (9.05, 1.92, -0.09); Li (9.48, 0.28, -0.08)

Heated to 2200 K, 1.5 ps at each temperature: H3Li2, HLi2 and 2 HLi


# Stick-man of single atoms of C, C19

Start (Å):
C (1.37, 0.04, -0.03); C (0.60, 1.16, -0.03); C (-0.61, 1.17, -0.05); C (-1.42, -0.13, 0.03); C (-0.72, -1.18, 0.12); C (0.66, -1.25, -0.03); C (0.06, -2.79, 0.02); C (-0.01, -4.18, -0.01); C (-0.04, -5.65, -0.07); C (-3.19, -1.65, -0.04); C (-1.84, -2.20, 0.02); C (2.08, -1.56, -0.07); C (3.35, -0.78, 0.00); C (-2.27, -9.49, -0.10); C (-1.73, -8.27, -0.01); C (-0.89, -7.19, -0.00); C (1.08, -7.25, -0.08); C (1.63, -8.35, -0.07); C (2.26, -9.31, 0.00)

Relaxed: C19
Energy released: 1954 kJ/mol, ±2%

Relaxed positions (Å):
C (1.88, 0.20, 0.12); C (1.05, 1.16, -0.17); C (-0.28, 0.92, -0.03); C (-1.14, 0.05, 0.11); C (-1.16, -1.36, 0.21); C (0.21, -1.98, 0.17); C (0.28, -3.37, 0.01); C (0.26, -4.58, -0.09); C (0.18, -5.98, -0.20); C (-3.17, -3.04, 0.32); C (-2.23, -2.18, 0.30); C (1.40, -1.30, 0.28); C (2.66, -0.87, 0.53); C (-2.83, -8.52, -0.33); C (-1.87, -7.64, -0.28); C (-0.96, -6.75, -0.24); C (1.21, -6.88, -0.29); C (2.00, -7.87, -0.38); C (2.86, -8.84, -0.46)


# Table of single atoms of S, S22

Start (Å):
S -4.43 -2.94 0.04
S -2.25 -2.96 0.07
S -0.16 -2.92 -0.08
S 1.95 -2.98 0.00
S 3.96 -2.97 0.03
S 4.48 -1.23 0.07
S 4.47 0.78 -0.04
S 4.45 2.98 -0.01
S 2.30 2.93 -0.00
S 0.22 2.99 -0.02
S -1.99 2.98 -0.08
S -4.00 2.90 0.02
S -4.44 1.25 -0.07
S -4.49 -0.89 -0.07
S -4.40 -3.03 -2.31
S -4.44 -2.98 -4.51
S -4.56 3.03 -2.21
S -4.48 3.04 -4.45
S 4.44 -2.98 -2.12
S 4.57 -2.92 -4.47
S 4.49 2.96 -2.23
S 4.51 2.98 -4.49

Relaxed: 3 S4, 2 S3 and 2 S2
Energy released: 19.8 eV, ±2%

Relaxed positions (Å):
S -5.69 -2.11 -0.22
S -1.87 -1.50 0.85
S -0.13 -2.27 0.96
S 2.99 -2.03 -1.01
S 4.59 -3.05 -1.19
S 6.17 -2.12 -1.77
S 5.15 0.49 0.39
S 3.62 1.63 0.23
S 1.94 0.61 0.87
S 0.39 1.68 0.50
S -2.94 2.39 0.25
S -3.95 3.55 -0.89
S -5.85 3.29 -0.93
S -5.52 -0.24 0.06
S -2.09 -0.88 -1.16
S -0.45 -1.32 -2.02
S -4.89 0.53 -3.17
S -3.33 1.43 -3.74
S 4.06 -0.73 -4.32
S 2.36 -1.57 -4.37
S 3.75 1.11 -3.33
S 1.89 1.16 -2.91

Heated to 2200 K, 1.5 ps at each temperature: 2 S4, 2 S3 and 4 S2